Bond lengths and angles, calculated (gas phase, atoms numbered as in the SMILES, hydrogens last)

O=[N+]([O-])c1ccc([C@H]2CC[C@@H]2C2CCC2)cc1:

{"bond": "O1=N2", "length_angstrom": 1.223}
{"bond": "N2-O3", "length_angstrom": 1.223}
{"bond": "N2-C4", "length_angstrom": 1.466}
{"bond": "C4:C5", "length_angstrom": 1.387}
{"bond": "C5:C6", "length_angstrom": 1.386}
{"bond": "C6:C7", "length_angstrom": 1.399}
{"bond": "C7-C8", "length_angstrom": 1.495}
{"bond": "C8-C9", "length_angstrom": 1.549}
{"bond": "C9-C10", "length_angstrom": 1.544}
{"bond": "C10-C11", "length_angstrom": 1.545}
{"bond": "C11-C12", "length_angstrom": 1.501}
{"bond": "C12-C13", "length_angstrom": 1.548}
{"bond": "C13-C14", "length_angstrom": 1.544}
{"bond": "C14-C15", "length_angstrom": 1.544}
{"bond": "C7:C16", "length_angstrom": 1.396}
{"bond": "C16:C17", "length_angstrom": 1.389}
{"bond": "C17:C4", "length_angstrom": 1.385}
{"bond": "C11-C8", "length_angstrom": 1.554}
{"bond": "C15-C12", "length_angstrom": 1.547}

{"angle": "O1-N2-O3", "value_degrees": 124.7}
{"angle": "O1-N2-C4", "value_degrees": 117.7}
{"angle": "O3-N2-C4", "value_degrees": 117.7}
{"angle": "N2-C4-C5", "value_degrees": 118.9}
{"angle": "N2-C4-C17", "value_degrees": 119.0}
{"angle": "C5-C4-C17", "value_degrees": 122.1}
{"angle": "C4-C5-C6", "value_degrees": 118.5}
{"angle": "C5-C6-C7", "value_degrees": 121.2}
{"angle": "C6-C7-C8", "value_degrees": 120.9}
{"angle": "C6-C7-C16", "value_degrees": 118.5}
{"angle": "C8-C7-C16", "value_degrees": 120.6}
{"angle": "C7-C8-C9", "value_degrees": 120.9}
{"angle": "C7-C8-C11", "value_degrees": 119.3}
{"angle": "C9-C8-C11", "value_degrees": 87.7}

C1CCN[C@H](OC[C@H]2CCCCN2)CC1:

{"bond": "C1-C2", "length_angstrom": 1.532}
{"bond": "C2-C3", "length_angstrom": 1.524}
{"bond": "C3-N4", "length_angstrom": 1.464}
{"bond": "N4-C5", "length_angstrom": 1.446}
{"bond": "C5-O6", "length_angstrom": 1.427}
{"bond": "O6-C7", "length_angstrom": 1.410}
{"bond": "C7-C8", "length_angstrom": 1.521}
{"bond": "C8-C9", "length_angstrom": 1.531}
{"bond": "C9-C10", "length_angstrom": 1.526}
{"bond": "C10-C11", "length_angstrom": 1.524}
{"bond": "C11-C12", "length_angstrom": 1.525}
{"bond": "C12-N13", "length_angstrom": 1.464}
{"bond": "C5-C14", "length_angstrom": 1.518}
{"bond": "C14-C15", "length_angstrom": 1.529}
{"bond": "C15-C1", "length_angstrom": 1.530}
{"bond": "N13-C8", "length_angstrom": 1.467}

{"angle": "C2-C1-C15", "value_degrees": 115.2}
{"angle": "C1-C2-C3", "value_degrees": 114.2}
{"angle": "C2-C3-N4", "value_degrees": 113.0}
{"angle": "C3-N4-C5", "value_degrees": 115.1}
{"angle": "N4-C5-O6", "value_degrees": 114.4}
{"angle": "N4-C5-C14", "value_degrees": 112.9}
{"angle": "O6-C5-C14", "value_degrees": 105.9}
{"angle": "C5-O6-C7", "value_degrees": 113.6}
{"angle": "O6-C7-C8", "value_degrees": 108.4}
{"angle": "C7-C8-C9", "value_degrees": 112.5}
{"angle": "C7-C8-N13", "value_degrees": 108.5}
{"angle": "C9-C8-N13", "value_degrees": 113.5}
{"angle": "C8-C9-C10", "value_degrees": 111.9}
{"angle": "C9-C10-C11", "value_degrees": 110.1}

C1CCN[C@H](OC[C@@H]2CCCCN2)CC1:

{"bond": "C1-C2", "length_angstrom": 1.525}
{"bond": "C2-C3", "length_angstrom": 1.523}
{"bond": "C3-N4", "length_angstrom": 1.463}
{"bond": "N4-C5", "length_angstrom": 1.432}
{"bond": "C5-O6", "length_angstrom": 1.436}
{"bond": "O6-C7", "length_angstrom": 1.417}
{"bond": "C7-C8", "length_angstrom": 1.515}
{"bond": "C8-C9", "length_angstrom": 1.522}
{"bond": "C9-C10", "length_angstrom": 1.526}
{"bond": "C10-C11", "length_angstrom": 1.525}
{"bond": "C11-C12", "length_angstrom": 1.521}
{"bond": "C12-N13", "length_angstrom": 1.456}
{"bond": "C5-C14", "length_angstrom": 1.524}
{"bond": "C14-C15", "length_angstrom": 1.527}
{"bond": "C15-C1", "length_angstrom": 1.529}
{"bond": "N13-C8", "length_angstrom": 1.454}

{"angle": "C2-C1-C15", "value_degrees": 115.5}
{"angle": "C1-C2-C3", "value_degrees": 114.4}
{"angle": "C2-C3-N4", "value_degrees": 110.7}
{"angle": "C3-N4-C5", "value_degrees": 116.6}
{"angle": "N4-C5-O6", "value_degrees": 114.2}
{"angle": "N4-C5-C14", "value_degrees": 112.7}
{"angle": "O6-C5-C14", "value_degrees": 104.6}
{"angle": "C5-O6-C7", "value_degrees": 114.2}
{"angle": "O6-C7-C8", "value_degrees": 111.6}
{"angle": "C7-C8-C9", "value_degrees": 111.5}
{"angle": "C7-C8-N13", "value_degrees": 108.5}
{"angle": "C9-C8-N13", "value_degrees": 109.1}
{"angle": "C8-C9-C10", "value_degrees": 110.6}
{"angle": "C9-C10-C11", "value_degrees": 110.7}

CSCSCC=O:

{"bond": "C1-S2", "length_angstrom": 1.806}
{"bond": "S2-C3", "length_angstrom": 1.811}
{"bond": "C3-S4", "length_angstrom": 1.806}
{"bond": "S4-C5", "length_angstrom": 1.809}
{"bond": "C5-C6", "length_angstrom": 1.498}
{"bond": "C6=O7", "length_angstrom": 1.210}

{"angle": "C1-S2-C3", "value_degrees": 99.5}
{"angle": "S2-C3-S4", "value_degrees": 113.7}
{"angle": "C3-S4-C5", "value_degrees": 99.1}
{"angle": "S4-C5-C6", "value_degrees": 106.5}
{"angle": "C5-C6-O7", "value_degrees": 123.3}

C#CCCN:

{"bond": "C1#C2", "length_angstrom": 1.206}
{"bond": "C2-C3", "length_angstrom": 1.461}
{"bond": "C3-C4", "length_angstrom": 1.536}
{"bond": "C4-N5", "length_angstrom": 1.453}

{"angle": "C1-C2-C3", "value_degrees": 177.2}
{"angle": "C2-C3-C4", "value_degrees": 111.6}
{"angle": "C3-C4-N5", "value_degrees": 115.4}

c1cnc2c(OC3CCOCC3)cccc2c1:

{"bond": "C1:C2", "length_angstrom": 1.411}
{"bond": "C2:N3", "length_angstrom": 1.314}
{"bond": "N3:C4", "length_angstrom": 1.359}
{"bond": "C4:C5", "length_angstrom": 1.434}
{"bond": "C5-O6", "length_angstrom": 1.348}
{"bond": "O6-C7", "length_angstrom": 1.430}
{"bond": "C7-C8", "length_angstrom": 1.520}
{"bond": "C8-C9", "length_angstrom": 1.520}
{"bond": "C9-O10", "length_angstrom": 1.418}
{"bond": "O10-C11", "length_angstrom": 1.416}
{"bond": "C11-C12", "length_angstrom": 1.520}
{"bond": "C5:C13", "length_angstrom": 1.377}
{"bond": "C13:C14", "length_angstrom": 1.414}
{"bond": "C14:C15", "length_angstrom": 1.367}
{"bond": "C15:C16", "length_angstrom": 1.417}
{"bond": "C16:C17", "length_angstrom": 1.413}
{"bond": "C17:C1", "length_angstrom": 1.368}
{"bond": "C16:C4", "length_angstrom": 1.416}
{"bond": "C12-C7", "length_angstrom": 1.525}

{"angle": "C2-C1-C17", "value_degrees": 118.6}
{"angle": "C1-C2-N3", "value_degrees": 124.2}
{"angle": "C2-N3-C4", "value_degrees": 117.5}
{"angle": "N3-C4-C5", "value_degrees": 118.2}
{"angle": "N3-C4-C16", "value_degrees": 123.0}
{"angle": "C5-C4-C16", "value_degrees": 118.9}
{"angle": "C4-C5-O6", "value_degrees": 115.0}
{"angle": "C4-C5-C13", "value_degrees": 119.6}
{"angle": "O6-C5-C13", "value_degrees": 125.4}
{"angle": "C5-O6-C7", "value_degrees": 119.0}
{"angle": "O6-C7-C8", "value_degrees": 105.6}
{"angle": "O6-C7-C12", "value_degrees": 110.7}
{"angle": "C8-C7-C12", "value_degrees": 110.1}
{"angle": "C7-C8-C9", "value_degrees": 110.8}